**Acidities (calculated, gas phase, 298.15 K, ±0.02 eV)**

C#CC=CCC1CO1:

ion formed,atom,deprotonation enthalpy (eV)
[C-]#CC=CCC1CO1,C,15.988

OCc1ccc(Cl)s1:

ion formed,atom,deprotonation enthalpy (eV)
[O-]Cc1ccc(Cl)s1,O,15.697

CC(=O)NCC(=O)NCc1ccccc1:

ion formed,atom,deprotonation enthalpy (eV)
CC(=O)NCC(=O)[N-]Cc1ccccc1,N,14.976
CC(=O)[N-]CC(=O)NCc1ccccc1,N,15.027
[CH2-]C(=O)NCC(=O)NCc1ccccc1,C,15.674
CC(=O)N[CH-]C(=O)NCc1ccccc1,C,15.694

C#CCC(=O)c1cccc(C=C)c1:

ion formed,atom,deprotonation enthalpy (eV)
C#C[CH-]C(=O)c1cccc(C=C)c1,C,14.948
[C-]#CCC(=O)c1cccc(C=C)c1,C,15.994

O=C(O)COc1cccc(C(F)(F)F)c1:

ion formed,atom,deprotonation enthalpy (eV)
O=C([O-])COc1cccc(C(F)(F)F)c1,O,14.325
O=C(O)[CH-]Oc1cccc(C(F)(F)F)c1,C,15.348